Calculated dissociation curves (gas phase, molecules kept rigid in the shapes that they have in contact, zero with the same shapes far apart, ±0.4 kJ/mol)

CP(C)CBr and N (ammonia), Br···N

distance (Å): energy (kJ/mol)
3.25: -10
3.45: -15
3.65: -17
3.85: -16
4.05: -14
4.35: -11
4.65: -9
5.15: -5
5.65: -3
6.65: -1
7.65: -1
9.65: 0

C/N=N/COC and F (hydrogen fluoride), N···H

1.35: -12
1.55: -40
1.75: -46
1.95: -43
2.15: -37
2.45: -27
2.75: -20
3.25: -11
3.75: -7
4.75: -3
5.75: -1
7.75: 0

OCCSCO and CC=O (acetaldehyde), H···O

1.47: -18
1.67: -38
1.87: -42
2.07: -40
2.27: -35
2.57: -28
2.87: -21
3.37: -14
3.87: -9
4.87: -5
5.87: -3
7.87: -1

c1ccsc1 (thiophene) and OC=O, C···H

1.91: -10
2.11: -19
2.31: -21
2.51: -20
2.71: -18
3.01: -14
3.31: -10
3.81: -7
4.31: -4
5.31: -2
6.31: -1
8.31: 0

CS[C@@H]1C=CC1 and c1cc[nH]c1 (pyrrole), S···H

2.11: -16
2.31: -25
2.51: -28
2.71: -26
2.91: -24
3.21: -19
3.51: -14
4.01: -9
4.51: -6
5.51: -3
6.51: -1
8.51: 0

C=CC(=C)CO and CC(=O)O (acetic acid), O···H

1.41: -21
1.61: -45
1.81: -50
2.01: -47
2.21: -42
2.51: -32
2.81: -24
3.31: -15
3.81: -9
4.81: -3
5.81: -1
7.81: 0